Conformers (calculated, isolated molecules, atoms numbered as in the SMILES, hydrogens last, ±0.004 eV):

C=CCNC(=O)CC(C)(C)C

| conformer | shape | relative energy (eV) |
| --- | --- | --- |
| 1 | C1-C2-C3-N4 -121°; C2-C3-N4-C5 -84°; C3-N4-C5-O6 -8°; N4-C5-C7-C8 -103°; C5-C7-C8-C9 178° | 0.000 |
| 2 | C1-C2-C3-N4 6°; C2-C3-N4-C5 -114°; C3-N4-C5-O6 -2°; N4-C5-C7-C8 -114°; C5-C7-C8-C9 53° | 0.002 |
| 3 | C1-C2-C3-N4 -120°; C2-C3-N4-C5 -127°; C3-N4-C5-O6 -2°; N4-C5-C7-C8 -112°; C5-C7-C8-C9 53° | 0.005 |
| 4 | C1-C2-C3-N4 -118°; C2-C3-N4-C5 -137°; C3-N4-C5-O6 3°; N4-C5-C7-C8 108°; C5-C7-C8-C9 68° | 0.007 |
| 5 | C1-C2-C3-N4 120°; C2-C3-N4-C5 97°; C3-N4-C5-O6 7°; N4-C5-C7-C8 -179°; C5-C7-C8-C9 -62° | 0.045 |

Nc1ccc([C@H]2C=C(CO)C2)cc1

| conformer | shape | relative energy (eV) |
| --- | --- | --- |
| 1 | H14-N1-C2-C3 156°; C4-C5-C6-C7 145°; C7-C8-C9-O10 -4°; C8-C9-O10-H22 -52° | 0.000 |
| 2 | H14-N1-C2-C3 -26°; C4-C5-C6-C7 144°; C7-C8-C9-O10 124°; C8-C9-O10-H22 -57° | 0.011 |
| 3 | H14-N1-C2-C3 156°; C4-C5-C6-C7 144°; C7-C8-C9-O10 -119°; C8-C9-O10-H22 57° | 0.013 |
| 4 | H14-N1-C2-C3 27°; C4-C5-C6-C7 -43°; C7-C8-C9-O10 0°; C8-C9-O10-H22 179° | 0.041 |
| 5 | H14-N1-C2-C3 26°; C4-C5-C6-C7 139°; C7-C8-C9-O10 -128°; C8-C9-O10-H22 -174° | 0.056 |

O=C(CCc1ccccc1)CCc1ccccc1

| conformer | shape | relative energy (eV) |
| --- | --- | --- |
| 1 | O1-C2-C3-C4 -73°; C2-C3-C4-C5 -58°; C3-C4-C5-C6 -80°; O1-C2-C11-C12 11°; C2-C11-C12-C13 175° | 0.000 |
| 2 | O1-C2-C3-C4 10°; C2-C3-C4-C5 176°; C3-C4-C5-C6 98°; O1-C2-C11-C12 -73°; C2-C11-C12-C13 -59° | 0.001 |
| 3 | O1-C2-C3-C4 -62°; C2-C3-C4-C5 -62°; C3-C4-C5-C6 -83°; O1-C2-C11-C12 -9°; C2-C11-C12-C13 -79° | 0.036 |
| 4 | O1-C2-C3-C4 3°; C2-C3-C4-C5 179°; C3-C4-C5-C6 83°; O1-C2-C11-C12 43°; C2-C11-C12-C13 67° | 0.041 |
| 5 | O1-C2-C3-C4 43°; C2-C3-C4-C5 69°; C3-C4-C5-C6 -96°; O1-C2-C11-C12 -110°; C2-C11-C12-C13 73° | 0.041 |